Computed conformers (isolated molecules, atoms numbered as in the SMILES, hydrogens last, from a machine-learned potential, ±0.1 kcal/mol):

**O=C(O)/C=N\OC(=O)CC1CC1**

conformer	shape	energy above the lowest (kcal/mol)
1	O1-C2-O3-H13 180°; O1-C2-C4-N5 -179°; C4-N5-O6-C7 180°; N5-O6-C7-O8 179°; O6-C7-C9-C10 -176°	0.00
2	O1-C2-O3-H13 0°; O1-C2-C4-N5 -6°; C4-N5-O6-C7 176°; N5-O6-C7-O8 -4°; O6-C7-C9-C10 166°	1.13
3	O1-C2-O3-H13 0°; O1-C2-C4-N5 -1°; C4-N5-O6-C7 -176°; N5-O6-C7-O8 4°; O6-C7-C9-C10 -161°	1.15
4	O1-C2-O3-H13 0°; O1-C2-C4-N5 8°; C4-N5-O6-C7 -179°; N5-O6-C7-O8 3°; O6-C7-C9-C10 -171°	1.15

**O=C(O)/C=N/OC(=O)CCCO**

conformer	shape	energy above the lowest (kcal/mol)
1	O1-C2-O3-H13 -179°; O1-C2-C4-N5 -176°; C4-N5-O6-C7 -176°; N5-O6-C7-O8 -179°; O6-C7-C9-C10 -75°; hydrogen bond O3-H···O12 1.94 Å	0.00
2	O1-C2-O3-H13 180°; O1-C2-C4-N5 -180°; C4-N5-O6-C7 -176°; N5-O6-C7-O8 0°; O6-C7-C9-C10 -145°; hydrogen bond O3-H···N5 2.08 Å	0.48
3	O1-C2-O3-H13 -180°; O1-C2-C4-N5 180°; C4-N5-O6-C7 180°; N5-O6-C7-O8 1°; O6-C7-C9-C10 -170°; hydrogen bond O3-H···N5 2.07 Å	0.64
4	O1-C2-O3-H13 180°; O1-C2-C4-N5 179°; C4-N5-O6-C7 178°; N5-O6-C7-O8 -5°; O6-C7-C9-C10 -82°; hydrogen bond O3-H···N5 2.08 Å; hydrogen bond O12-H···O8 2.20 Å	1.64
5	O1-C2-O3-H13 180°; O1-C2-C4-N5 -179°; C4-N5-O6-C7 -180°; N5-O6-C7-O8 -2°; O6-C7-C9-C10 -85°; hydrogen bond O3-H···N5 2.07 Å	1.88

**O=C(O)/C=N\OC(=O)CCCO**

conformer	shape	energy above the lowest (kcal/mol)
1	O1-C2-O3-H13 177°; O1-C2-C4-N5 -128°; C4-N5-O6-C7 -142°; N5-O6-C7-O8 2°; O6-C7-C9-C10 -119°; hydrogen bond O3-H···O12 1.79 Å	0.00
2	O1-C2-O3-H13 177°; O1-C2-C4-N5 -163°; C4-N5-O6-C7 -171°; N5-O6-C7-O8 1°; O6-C7-C9-C10 -100°; hydrogen bond O3-H···O12 2.09 Å	1.62
3	O1-C2-O3-H13 0°; O1-C2-C4-N5 -31°; C4-N5-O6-C7 158°; N5-O6-C7-O8 -6°; O6-C7-C9-C10 40°; hydrogen bond O12-H···O1 2.02 Å	1.90
4	O1-C2-O3-H13 0°; O1-C2-C4-N5 -2°; C4-N5-O6-C7 180°; N5-O6-C7-O8 1°; O6-C7-C9-C10 97°; hydrogen bond O12-H···O8 2.21 Å	3.52
5	O1-C2-O3-H13 0°; O1-C2-C4-N5 -6°; C4-N5-O6-C7 176°; N5-O6-C7-O8 -4°; O6-C7-C9-C10 169°	3.92

**O=C(O)/C=N\OC(=O)COc1ccccc1**

conformer	shape	energy above the lowest (kcal/mol)
1	O1-C2-O3-H17 9°; O1-C2-C4-N5 -101°; C4-N5-O6-C7 -155°; N5-O6-C7-O8 6°; O6-C7-C9-O10 -13°	0.00
2	O1-C2-O3-H17 -9°; O1-C2-C4-N5 106°; C4-N5-O6-C7 -146°; N5-O6-C7-O8 7°; O6-C7-C9-O10 9°	0.29
3	O1-C2-O3-H17 179°; O1-C2-C4-N5 -175°; C4-N5-O6-C7 -176°; N5-O6-C7-O8 -3°; O6-C7-C9-O10 -25°	0.37

**O=C(O)/C=N\OC(=O)Cc1ccncc1**

conformer	shape	energy above the lowest (kcal/mol)
1	O1-C2-O3-H16 5°; O1-C2-C4-N5 -102°; C4-N5-O6-C7 -155°; N5-O6-C7-O8 0°; O6-C7-C9-C10 -42°	0.00
2	O1-C2-O3-H16 0°; O1-C2-C4-N5 15°; C4-N5-O6-C7 -177°; N5-O6-C7-O8 -2°; O6-C7-C9-C10 -77°	0.14

**O=C(O)CC(=O)O/N=C/C1CCC1**

conformer	shape	energy above the lowest (kcal/mol)
1	O1-C2-O3-H14 179°; O1-C2-C4-C5 -178°; C2-C4-C5-O6 -2°; C4-C5-O7-N8 1°; C5-O7-N8-C9 179°; hydrogen bond O3-H···O6 1.73 Å	0.00
2	O1-C2-O3-H14 0°; O1-C2-C4-C5 150°; C2-C4-C5-O6 121°; C4-C5-O7-N8 2°; C5-O7-N8-C9 178°	0.04
3	O1-C2-O3-H14 -178°; O1-C2-C4-C5 173°; C2-C4-C5-O6 8°; C4-C5-O7-N8 -180°; C5-O7-N8-C9 175°; hydrogen bond O3-H···O6 1.74 Å	0.25
4	O1-C2-O3-H14 -179°; O1-C2-C4-C5 178°; C2-C4-C5-O6 0°; C4-C5-O7-N8 -1°; C5-O7-N8-C9 -179°; hydrogen bond O3-H···O6 1.73 Å	0.27